Bond dissociation enthalpies, calculated (isolated molecules, 298.15 K, ±2 kJ/mol)

C1CCC2COCC2C1

{"bond": "C-H", "radicals_formed": "[CH]1OCC2CCCCC12 + [H]", "bond_dissociation_enthalpy_kj_per_mol": 393.3}
{"bond": "C-H", "radicals_formed": "C1CCC2COC[C]2C1 + [H]", "bond_dissociation_enthalpy_kj_per_mol": 402.1}
{"bond": "C-H", "radicals_formed": "[CH]1CCCC2COCC12 + [H]", "bond_dissociation_enthalpy_kj_per_mol": 414.6}
{"bond": "C-H", "radicals_formed": "[CH]1CCC2COCC2C1 + [H]", "bond_dissociation_enthalpy_kj_per_mol": 415.2}

C1CCC2CSC2CC1

{"bond": "C-H", "radicals_formed": "C1CC[C]2SCC2CC1 + [H]", "bond_dissociation_enthalpy_kj_per_mol": 382.0}
{"bond": "C-H", "radicals_formed": "[CH]1SC2CCCCCC12 + [H]", "bond_dissociation_enthalpy_kj_per_mol": 389.1}
{"bond": "C-H", "radicals_formed": "C1CC[C]2CSC2CC1 + [H]", "bond_dissociation_enthalpy_kj_per_mol": 400.8}
{"bond": "C-H", "radicals_formed": "[CH]1CCCCC2SCC12 + [H]", "bond_dissociation_enthalpy_kj_per_mol": 406.2}
{"bond": "C-H", "radicals_formed": "[CH]1CCCC2SCC2C1 + [H]", "bond_dissociation_enthalpy_kj_per_mol": 406.7}
{"bond": "C-H", "radicals_formed": "[CH]1CCCC2CSC2C1 + [H]", "bond_dissociation_enthalpy_kj_per_mol": 409.4}
{"bond": "C-H", "radicals_formed": "[CH]1CCCCC2CSC12 + [H]", "bond_dissociation_enthalpy_kj_per_mol": 410.2}
{"bond": "C-H", "radicals_formed": "[CH]1CCC2CSC2CC1 + [H]", "bond_dissociation_enthalpy_kj_per_mol": 412.6}

C1CCC2CSCC2NC1

{"bond": "C-H", "radicals_formed": "[CH]1SCC2CCCCNC12 + [H]", "bond_dissociation_enthalpy_kj_per_mol": 371.3}
{"bond": "C-H", "radicals_formed": "C1CCC2CSC[C]2NC1 + [H]", "bond_dissociation_enthalpy_kj_per_mol": 372.6}
{"bond": "C-H", "radicals_formed": "[CH]1CCCC2CSCC2N1 + [H]", "bond_dissociation_enthalpy_kj_per_mol": 375.2}
{"bond": "C-H", "radicals_formed": "[CH]1SCC2NCCCCC12 + [H]", "bond_dissociation_enthalpy_kj_per_mol": 378.0}
{"bond": "N-H", "radicals_formed": "C1CCC2CSCC2[N]C1 + [H]", "bond_dissociation_enthalpy_kj_per_mol": 390.5}
{"bond": "C-H", "radicals_formed": "C1CC[C]2CSCC2NC1 + [H]", "bond_dissociation_enthalpy_kj_per_mol": 393.3}
{"bond": "C-H", "radicals_formed": "[CH]1CCC2CSCC2NC1 + [H]", "bond_dissociation_enthalpy_kj_per_mol": 400.1}
{"bond": "C-H", "radicals_formed": "[CH]1CCNC2CSCC2C1 + [H]", "bond_dissociation_enthalpy_kj_per_mol": 401.0}
{"bond": "C-H", "radicals_formed": "[CH]1CCCNC2CSCC12 + [H]", "bond_dissociation_enthalpy_kj_per_mol": 402.7}

C1CCC2CSSCCC2C1

{"bond": "C-H", "radicals_formed": "[CH]1CC2CCCCC2CSS1 + [H]", "bond_dissociation_enthalpy_kj_per_mol": 386.4}
{"bond": "C-H", "radicals_formed": "[CH]1SSCCC2CCCCC12 + [H]", "bond_dissociation_enthalpy_kj_per_mol": 391.9}
{"bond": "C-H", "radicals_formed": "[CH]1CSSCC2CCCCC12 + [H]", "bond_dissociation_enthalpy_kj_per_mol": 395.6}
{"bond": "C-H", "radicals_formed": "C1CCC2CCSSC[C]2C1 + [H]", "bond_dissociation_enthalpy_kj_per_mol": 397.2}
{"bond": "C-H", "radicals_formed": "C1CCC2CSSCC[C]2C1 + [H]", "bond_dissociation_enthalpy_kj_per_mol": 399.5}
{"bond": "C-H", "radicals_formed": "[CH]1CCCC2CCSSCC12 + [H]", "bond_dissociation_enthalpy_kj_per_mol": 413.5}
{"bond": "C-H", "radicals_formed": "[CH]1CCCC2CSSCCC12 + [H]", "bond_dissociation_enthalpy_kj_per_mol": 413.9}
{"bond": "C-H", "radicals_formed": "[CH]1CCC2CSSCCC2C1 + [H]", "bond_dissociation_enthalpy_kj_per_mol": 415.3}
{"bond": "C-H", "radicals_formed": "[CH]1CCC2CCSSCC2C1 + [H]", "bond_dissociation_enthalpy_kj_per_mol": 415.4}

C1CCC2NC2CC1

{"bond": "N-H", "radicals_formed": "C1CCC2[N]C2CC1 + [H]", "bond_dissociation_enthalpy_kj_per_mol": 396.5}
{"bond": "C-H", "radicals_formed": "[CH]1CCCCC2NC12 + [H]", "bond_dissociation_enthalpy_kj_per_mol": 398.5}
{"bond": "C-H", "radicals_formed": "[CH]1CCC2NC2CC1 + [H]", "bond_dissociation_enthalpy_kj_per_mol": 410.5}
{"bond": "C-H", "radicals_formed": "[CH]1CCCC2NC2C1 + [H]", "bond_dissociation_enthalpy_kj_per_mol": 413.2}
{"bond": "C-H", "radicals_formed": "C1CC[C]2NC2CC1 + [H]", "bond_dissociation_enthalpy_kj_per_mol": 426.8}

C1CCC2NC2SC1

{"bond": "N-H", "radicals_formed": "C1CCC2[N]C2SC1 + [H]", "bond_dissociation_enthalpy_kj_per_mol": 396.2}
{"bond": "C-H", "radicals_formed": "[CH]1CCCC2NC2S1 + [H]", "bond_dissociation_enthalpy_kj_per_mol": 401.2}
{"bond": "C-H", "radicals_formed": "[CH]1CCCSC2NC12 + [H]", "bond_dissociation_enthalpy_kj_per_mol": 403.1}
{"bond": "C-H", "radicals_formed": "[CH]1CCC2NC2SC1 + [H]", "bond_dissociation_enthalpy_kj_per_mol": 406.0}
{"bond": "C-H", "radicals_formed": "C1CCC2N[C]2SC1 + [H]", "bond_dissociation_enthalpy_kj_per_mol": 409.7}
{"bond": "C-H", "radicals_formed": "[CH]1CCSC2NC2C1 + [H]", "bond_dissociation_enthalpy_kj_per_mol": 410.7}
{"bond": "C-H", "radicals_formed": "C1CC[C]2NC2SC1 + [H]", "bond_dissociation_enthalpy_kj_per_mol": 424.7}